Reaction enthalpies from bond strengths (computed, isolated molecules, 298.15 K, bond dissociation enthalpies in kcal/mol, ±0.5 kcal/mol)

COC=CC(O)C(C)(C)C + N -> CC(C)(C)N + COC=CCO
Broken: C-C in COC=CC(O)C(C)(C)C 67.5, N-H in N 107.2
Formed: C-N in CC(C)(C)N 85.8, C-H in COC=CCO 78.8
ΔH = 174.7 - 164.6 = 10.1 kcal/mol